Bonds broken and formed, calculated (isolated molecules, 298.15 K, bond dissociation enthalpies in kJ/mol, ±2 kJ/mol)

CC(=O)Nc1ncno1 + O → CC(=O)NO + c1ncon1; broken N-C in CC(=O)Nc1ncno1 499.9, O-H in O 496.4; formed N-O in CC(=O)NO 294.1, C-H in c1ncon1 499.7; ΔH 996.3 - 793.8 = 202.5 kJ/mol